Bond dissociation enthalpies, computed (gas phase, 298.15 K, some bonds left out, ±1.8 kJ/mol):

NC(=S)CCO:

bond: radicals formed, bond dissociation enthalpy (kJ/mol)
- C-C: [CH2]C(N)=S + [CH2]O, 333.1
- C-C: N[C]=S + [CH2]CO, 366.8
- C-H: NC(=S)[CH]CO + [H], 380.4
- C-H: NC(=S)C[CH]O + [H], 395.7
- C-O: [CH2]CC(N)=S + [OH], 405.4
- N-H: [NH]C(=S)CCO + [H], 408.4
- C-N: [NH2] + OCC[C]=S, 414.7
- O-H: NC(=S)CC[O] + [H], 443.8

NCC(=S)Br:

- C-Br: NC[C]=S + [Br], 268.1
- C-H: N[CH]C(=S)Br + [H], 275.7
- C-N: [NH2] + [CH2]C(=S)Br, 294.3
- C-C: [CH2]N + S=[C]Br, 327.5
- N-H: [NH]CC(=S)Br + [H], 427.3

NCC(=S)CC1CCC1:

- C-N: [NH2] + [CH2]C(=S)CC1CCC1, 288.2
- C-H: N[CH]C(=S)CC1CCC1 + [H], 291.9
- C-C: [CH2]C(=S)CN + [CH]1CCC1, 309.5
- C-C: [CH2]N + S=[C]CC1CCC1, 328.7
- C-H: NCC(=S)[CH]C1CCC1 + [H], 344.9
- C-C: NC[C]=S + [CH2]C1CCC1, 352.1
- C-H: NCC(=S)C[C]1CCC1 + [H], 407.0
- C-H: NCC(=S)CC1[CH]CC1 + [H], 419.4
- C-H: NCC(=S)CC1C[CH]C1 + [H], 420.2
- N-H: [NH]CC(=S)CC1CCC1 + [H], 421.3

O=C(O)C(=S)CCCl:

- C-C: [CH2]C(=S)C(=O)O + [CH2]Cl, 287.4
- C-H: O=C(O)C(=S)[CH]CCl + [H], 336.6
- C-C: O=[C]O + S=[C]CCCl, 343.7
- C-C: O=C(O)[C]=S + [CH2]CCl, 350.0
- C-Cl: [CH2]CC(=S)C(=O)O + [Cl], 350.7
- C-O: O=[C]C(=S)CCCl + [OH], 372.6
- C-H: O=C(O)C(=S)C[CH]Cl + [H], 404.7